Calculated positions (Å), relaxed molecules. Atoms in the order of the SMILES, hydrogens last

{"atoms": ["C", "C", "O", "C", "C", "C", "C", "O", "Si", "C", "C", "C", "H", "H", "H", "H", "H", "H", "H", "H", "H", "H", "H", "H", "H", "H", "H", "H", "H", "H"],
 "positions": [[0.45, -0.02, -3.2], [0.33, 1.0, -2.35], [0.32, 0.95, -0.99], [0.55, -0.32, -0.37], [-0.57, -1.31, -0.48], [-1.88, -1.11, -0.66], [-2.58, 0.19, -0.88], [-2.94, 0.35, -2.25], [0.95, 0.08, 1.46], [2.45, 1.18, 1.49], [-0.53, 0.94, 2.2], [1.28, -1.53, 2.33], [0.46, 0.2, -4.26], [0.53, -1.05, -2.89], [0.23, 2.02, -2.69], [1.44, -0.76, -0.82], [-0.23, -2.34, -0.36], [-2.51, -2.0, -0.72], [-3.52, 0.2, -0.33], [-1.97, 1.03, -0.54], [-2.13, 0.28, -2.76], [2.72, 1.45, 2.51], [3.31, 0.69, 1.04], [2.26, 2.1, 0.93], [-0.74, 1.87, 1.67], [-1.42, 0.32, 2.15], [-0.34, 1.19, 3.24], [1.57, -1.35, 3.37], [2.1, -2.08, 1.86], [0.4, -2.18, 2.33]]}

Bonds of each atom but hydrogen, with their lengths:
C1: C2 1.33, H13 1.08, H14 1.08
C2: C1 1.33, O3 1.36, H15 1.08
O3: C2 1.36, C4 1.43
C4: O3 1.43, C5 1.50, Si9 1.92, H16 1.09
C5: C4 1.50, C6 1.34, H17 1.09
C6: C5 1.34, C7 1.49, H18 1.09
C7: C6 1.49, O8 1.43, H19 1.09, H20 1.09
O8: C7 1.43, H21 0.96
Si9: C4 1.92, C10 1.86, C11 1.86, C12 1.86
C10: Si9 1.86, H22 1.09, H23 1.09, H24 1.09
C11: Si9 1.86, H25 1.09, H26 1.09, H27 1.09
C12: Si9 1.86, H28 1.09, H29 1.09, H30 1.09

Double bonds: C1=C2, C5=C6

SMILES: C=CO[C@H](/C=C\CO)[Si](C)(C)C


{"atoms": ["C", "C", "O", "O", "C", "C", "C", "C", "O", "H", "H", "H", "H", "H", "H", "H", "H", "H", "H", "H", "H"],
 "positions": [[2.45, 0.6, -1.53], [1.5, -0.12, -0.62], [1.84, -0.84, 0.29], [0.23, 0.13, -0.95], [-0.81, -0.54, -0.2], [-1.88, -0.9, -1.2], [-1.31, 0.37, 0.9], [-0.27, 0.73, 1.95], [0.23, -0.41, 2.62], [2.26, 0.33, -2.56], [2.29, 1.68, -1.44], [3.47, 0.36, -1.26], [-0.38, -1.44, 0.24], [-1.48, -1.54, -1.98], [-2.7, -1.42, -0.7], [-2.29, 0.0, -1.66], [-2.15, -0.13, 1.4], [-1.7, 1.29, 0.45], [-0.73, 1.36, 2.71], [0.54, 1.3, 1.5], [0.88, -0.81, 2.03]]}

Bonds of each atom but hydrogen, with their lengths:
C1: C2 1.50, H10 1.08, H11 1.10, H12 1.08
C2: C1 1.50, O3 1.21, O4 1.34
O3: C2 1.21
O4: C2 1.34, C5 1.45
C5: O4 1.45, C6 1.51, C7 1.51, H13 1.09
C6: C5 1.51, H14 1.09, H15 1.09, H16 1.09
C7: C5 1.51, C8 1.52, H17 1.10, H18 1.10
C8: C7 1.52, O9 1.41, H19 1.09, H20 1.09
O9: C8 1.41, H21 0.96

Double bond: C2=O3

SMILES: CC(=O)O[C@H](C)CCO